Tautomers, computed (gas phase, 298.15 K, from a machine-learned potential, ±1.4 kJ/mol)

tautomer A          tautomer B      ΔH (A to B) (kJ/mol)  ΔG (A to B) (kJ/mol)  B at equilibrium (%)
N=C1CC1C1CC1        NC1=CC1C1CC1    56                    53                    <1
NC1=C(C2CC2)C1      NC1=CC1C1CC1    6                     7                     5
C#CC1=C(F)CC(=O)S1  C#Cc1sc(O)cc1F  16                    16                    <1